## Conformers, calculated (isolated molecules, atoms numbered as in the SMILES, hydrogens last, ±0.1 kcal/mol)

### Cc1ccc([C@H]2CCC=C2CC(=O)O)cc1

conformer	shape	relative energy (kcal/mol)
1	C4-C5-C6-C7 121°; C9-C10-C11-C12 -119°; C10-C11-C12-O13 1°; C11-C12-O14-H30 180°	0.00
2	C4-C5-C6-C7 -73°; C9-C10-C11-C12 -118°; C10-C11-C12-O13 -3°; C11-C12-O14-H30 180°	0.62
3	C4-C5-C6-C7 -55°; C9-C10-C11-C12 -116°; C10-C11-C12-O13 -71°; C11-C12-O14-H30 -178°	1.06
4	C4-C5-C6-C7 -60°; C9-C10-C11-C12 98°; C10-C11-C12-O13 -42°; C11-C12-O14-H30 178°	1.53

### Cc1ccc([C@H]2CCC=C2CCO)cc1

conformer	shape	relative energy (kcal/mol)
1	C4-C5-C6-C7 -65°; C9-C10-C11-C12 -109°; C10-C11-C12-O13 61°; C11-C12-O13-H31 -41°	0.00
2	C4-C5-C6-C7 114°; C9-C10-C11-C12 -109°; C10-C11-C12-O13 -61°; C11-C12-O13-H31 -50°	0.75
3	C4-C5-C6-C7 -64°; C9-C10-C11-C12 -12°; C10-C11-C12-O13 -65°; C11-C12-O13-H31 51°	1.03
4	C4-C5-C6-C7 117°; C9-C10-C11-C12 15°; C10-C11-C12-O13 65°; C11-C12-O13-H31 -50°	1.03
5	C4-C5-C6-C7 -66°; C9-C10-C11-C12 -116°; C10-C11-C12-O13 -178°; C11-C12-O13-H31 -62°	1.61

### Cc1ccc([C@H]2CCC=C2CO)cc1

conformer	shape	relative energy (kcal/mol)
1	C4-C5-C6-C7 -65°; C9-C10-C11-O12 -131°; C10-C11-O12-H28 -72°	0.00
2	C4-C5-C6-C7 -59°; C9-C10-C11-O12 -121°; C10-C11-O12-H28 59°	0.25
3	C4-C5-C6-C7 -65°; C9-C10-C11-O12 -4°; C10-C11-O12-H28 -56°	0.37
4	C4-C5-C6-C7 -51°; C9-C10-C11-O12 -129°; C10-C11-O12-H28 -168°	1.04
5	C4-C5-C6-C7 -58°; C9-C10-C11-O12 -126°; C10-C11-O12-H28 -165°	1.33

### ClC1=CCC[C@H]1C1CCC1

conformer	shape	relative energy (kcal/mol)
1	C5-C6-C7-C8 -174°	0.00
2	C5-C6-C7-C8 -168°	0.02
3	C5-C6-C7-C8 -62°	0.15
4	C5-C6-C7-C8 58°	0.36
5	C5-C6-C7-C8 64°	0.98

### Cl[C@H]1CCC=C1Br

conformer	shape	relative energy (kcal/mol)
1	differs in other angles	0.00
2	differs in other angles	1.02

13
Cl[C@H]1CCC=C1Br conformer 1, 0.00 kcal/mol
Cl -1.781 -1.450 1.029
C -0.999 -0.551 -0.327
C -0.729 0.908 0.044
C 0.711 0.929 0.584
C 1.325 -0.289 -0.050
C 0.381 -1.085 -0.550
Br 0.648 -2.751 -1.359
H -1.665 -0.680 -1.173
H -1.468 1.295 0.740
H -0.776 1.495 -0.874
H 1.234 1.847 0.320
H 0.738 0.838 1.672
H 2.382 -0.507 -0.054

13
Cl[C@H]1CCC=C1Br conformer 2, 1.02 kcal/mol
Cl -1.467 0.400 -2.274
C -0.713 0.652 -0.672
C -0.992 -0.516 0.285
C 0.310 -0.719 1.084
C 1.351 -0.049 0.231
C 0.786 0.688 -0.723
Br 1.690 1.787 -1.938
H -1.111 1.602 -0.322
H -1.859 -0.326 0.912
H -1.195 -1.400 -0.315
H 0.525 -1.772 1.257
H 0.262 -0.236 2.063
H 2.413 -0.111 0.411

### Cl[C@H]1CCC=C1Oc1ccccc1

conformer	shape	relative energy (kcal/mol)
1	C5-C6-O7-C8 10°; C6-O7-C8-C9 -104°	0.00
2	C5-C6-O7-C8 -136°; C6-O7-C8-C9 35°	0.75
3	C5-C6-O7-C8 8°; C6-O7-C8-C9 -106°	1.23
4	C5-C6-O7-C8 -131°; C6-O7-C8-C9 -145°	1.97